Interaction energies of FCCF and CCl, C···Cl (calculated, gas phase, molecules kept rigid in the shapes that they have in contact, zero with the same shapes far apart, ±0.4 kJ/mol)

distance (Å): interaction energy (kJ/mol)
3.19: -6.2
3.39: -12.8
3.59: -14.3
3.79: -13.5
3.99: -11.9
4.29: -9.3
4.59: -7.2
5.09: -4.6
5.59: -3.1
6.59: -1.6
7.59: -0.9
9.59: -0.4